Bond dissociation enthalpies (calculated, isolated molecules, 298.15 K, from a machine-learned potential, ±0.02 eV)

CC(C)CC=CC(N)=O:

bond,radicals formed,bond dissociation enthalpy (eV)
C-C,C[CH]C + [CH2]C=CC(N)=O,3.045
C-H,CC(C)[CH]C=CC(N)=O + [H],3.569
C-C,[CH3] + C[CH]CC=CC(N)=O,3.782
C-H,C[C](C)CC=CC(N)=O + [H],4.138
C-N,CC(C)CC=C[C]=O + [NH2],4.151
C-C,[CH]=CCC(C)C + N[C]=O,4.262
C-H,[CH2]C(C)CC=CC(N)=O + [H],4.334
C-C,[CH2]C(C)C + [CH]=CC(N)=O,4.346
C-H,CC(C)C[C]=CC(N)=O + [H],4.604
C-H,CC(C)CC=[C]C(N)=O + [H],4.705
N-H,CC(C)CC=CC([NH])=O + [H],4.739

C=C(C)C(=N)CC(N)=O:

bond,radicals formed,bond dissociation enthalpy (eV)
C-C,[CH2]C(=N)C(=C)C + N[C]=O,3.486
C-C,C=C(C)[C]=N + [CH2]C(N)=O,3.721
C-H,C=C(C)C(=N)[CH]C(N)=O + [H],3.883
C-H,[CH2]C(=C)C(=N)CC(N)=O + [H],3.893
N-H,C=C(C)C(=[N])CC(N)=O + [H],3.964
C-C,C=[C]C(=N)CC(N)=O + [CH3],4.155
C-C,C=[C]C + N=[C]CC(N)=O,4.282
C-N,C=C(C)C(=N)C[C]=O + [NH2],4.386
C-H,[CH]=C(C)C(=N)CC(N)=O + [H],4.834
N-H,C=C(C)C(=N)CC([NH])=O + [H],4.962

CC(O)C(=O)CC=O:

bond,radicals formed,bond dissociation enthalpy (eV)
C-C,[CH3] + O=CCC(=O)[CH]O,3.107
C-C,[CH2]C(=O)C(C)O + [CH]=O,3.288
C-H,C[C](O)C(=O)CC=O + [H],3.347
C-C,CC(O)[C]=O + [CH2]C=O,3.350
C-C,C[CH]O + O=[C]CC=O,3.560
C-O,C[CH]C(=O)CC=O + [OH],3.790
C-H,CC(O)C(=O)[CH]C=O + [H],3.909
C-H,CC(O)C(=O)C[C]=O + [H],3.910
C-H,[CH2]C(O)C(=O)CC=O + [H],4.431
O-H,CC([O])C(=O)CC=O + [H],4.612

NNC(=S)NCF:

bond,radicals formed,bond dissociation enthalpy (eV)
N-N,[NH2] + [NH]C(=S)NCF,2.726
C-N,[NH]N + FCN[C]=S,3.344
N-H,N[N]C(=S)NCF + [H],3.347
N-H,[NH]NC(=S)NCF + [H],3.538
C-N,[NH]C(=S)NN + [CH2]F,3.750
C-N,NN[C]=S + [NH]CF,3.908
C-H,NNC(=S)N[CH]F + [H],4.261
N-H,NNC(=S)[N]CF + [H],4.356
C-F,[CH2]NC(=S)NN + [F],4.706

CSC(C#N)CCl:

bond,radicals formed,bond dissociation enthalpy (eV)
C-S,C[S] + N#C[CH]CCl,2.774
C-C,CS[CH]C#N + [CH2]Cl,3.046
C-S,[CH3] + N#CC([S])CCl,3.337
C-Cl,[CH2]C(C#N)SC + [Cl],3.579
C-H,CS[C](C#N)CCl + [H],3.599
C-H,[CH2]SC(C#N)CCl + [H],4.130
C-H,CSC(C#N)[CH]Cl + [H],4.222
C-C,CS[CH]CCl + [C]#N,4.667

C#CC1COC(N)C1:

bond,radicals formed,bond dissociation enthalpy (eV)
C-H,C#C[C]1COC(N)C1 + [H],3.740
C-N,C#CC1C[CH]OC1 + [NH2],3.813
C-H,C#CC1CO[C](N)C1 + [H],4.077
C-H,C#CC1[CH]OC(N)C1 + [H],4.087
C-H,C#CC1[CH]C(N)OC1 + [H],4.327
N-H,C#CC1COC([NH])C1 + [H],4.446
C-C,[C]#C + NC1C[CH]CO1,5.321
C-H,[C]#CC1COC(N)C1 + [H],5.786

CCCCCCO:

bond,radicals formed,bond dissociation enthalpy (eV)
C-C,[CH2]CCCC + [CH2]O,3.735
C-C,[CH2]C + [CH2]CCCO,3.839
C-C,[CH2]CC + [CH2]CCO,3.852
C-C,[CH2]CCC + [CH2]CO,3.858
C-C,[CH3] + [CH2]CCCCO,3.876
C-O,[CH2]CCCCC + [OH],4.075
C-H,CCCCC[CH]O + [H],4.120
C-H,C[CH]CCCCO + [H],4.281
C-H,CCC[CH]CCO + [H],4.285
C-H,CC[CH]CCCO + [H],4.300
C-H,CCCC[CH]CO + [H],4.341
C-H,[CH2]CCCCCO + [H],4.396
O-H,CCCCCC[O] + [H],4.534

N#CCC(=O)CC1CC1:

bond,radicals formed,bond dissociation enthalpy (eV)
C-C,[CH2]C#N + O=[C]CC1CC1,3.258
C-C,N#CC[C]=O + [CH2]C1CC1,3.636
C-H,N#CCC(=O)[CH]C1CC1 + [H],3.759
C-H,N#C[CH]C(=O)CC1CC1 + [H],3.881
C-C,[CH2]C(=O)CC#N + [CH]1CC1,4.011
C-H,N#CCC(=O)C[C]1CC1 + [H],4.612
C-H,N#CCC(=O)CC1[CH]C1 + [H],4.729
C-C,[C]#N + [CH2]C(=O)CC1CC1,4.914